Calculated reaction enthalpies from bond strengths (isolated molecules, 298.15 K, bond dissociation enthalpies in kJ/mol, machine-learned potential, ±2 kJ/mol)

Cc1cccc(C=O)c1C + hydrogen fluoride (F) → fluoromethane (CF) + Cc1cccc(C=O)c1; broken C-C in Cc1cccc(C=O)c1C 425, F-H in hydrogen fluoride (F) 570; formed C-F in fluoromethane (CF) 461, C-H in Cc1cccc(C=O)c1 473; ΔH 995 - 934 = 61 kJ/mol